# Computed reaction thermochemistry (gas phase, 298.15 K, ±0.7 kcal/mol)

reaction: type, reaction enthalpy (kcal/mol), Gibbs energy of reaction (kcal/mol)
C1CNC2CCC2CN1 + chlorine (ClCl) = ClC1CNCC2CCC2N1 + hydrogen chloride (Cl): chlorination of a saturated carbon, -34.8, -34.3
N#Cc1ccc(C2=CCC2)cc1 + chlorine (ClCl) = N#Cc1ccc(C2=CCC2)c(Cl)c1 + hydrogen chloride (Cl): chlorination of the aromatic ring, -27.7, -26.8
CN(C)c1coc(C(F)(F)F)n1 + chlorine (ClCl) = CN(CCl)c1coc(C(F)(F)F)n1 + hydrogen chloride (Cl): chlorination of a saturated carbon, -32.6, -31.8
O=CCC(C[SiH3])CCO + hydrogen cyanide (C#N) = N#CC(O)CC(C[SiH3])CCO: addition of hydrogen cyanide to the carbonyl group, -12.0, -0.6